# Tautomeric equilibria (computed, isolated molecules, 298.15 K, from a machine-learned potential, ±0.4 kcal/mol)

| tautomer A | tautomer B | ΔH (A to B) (kcal/mol) | ΔG (A to B) (kcal/mol) | B at equilibrium (%) |
| --- | --- | --- | --- | --- |
| CC=C(O)ON=CF | CCC(=O)ON=CF | -23.1 | -23.1 | >99 |